Conformers, computed (gas phase, atoms numbered as in the SMILES, hydrogens last, machine-learned potential, ±0.1 kcal/mol)

**C[Si](C)(C)/N=C/C=C/S**

conformer: shape | ΔE (kcal/mol)
- 1: C1-Si2-N5-C6 -1°; N5-C6-C7-C8 180°; C7-C8-S9-H22 -178° | 0.00
- 2: C1-Si2-N5-C6 -180°; N5-C6-C7-C8 179°; C7-C8-S9-H22 0° | 0.94
- 3: C1-Si2-N5-C6 179°; N5-C6-C7-C8 0°; C7-C8-S9-H22 0° | 2.74

**C[Si](C)(C)/N=C\C=C/S**

- 1: C1-Si2-N5-C6 -179°; N5-C6-C7-C8 -180°; C7-C8-S9-H22 -179° | 0.00
- 2: C1-Si2-N5-C6 -179°; N5-C6-C7-C8 180°; C7-C8-S9-H22 0° | 0.60

**C[Si](C)(C)/N=C\C=C\S**

- 1: C1-Si2-N5-C6 180°; N5-C6-C7-C8 -180°; C7-C8-S9-H22 0° | 0.00
- 2: C1-Si2-N5-C6 65°; N5-C6-C7-C8 179°; C7-C8-S9-H22 0° | 0.02
- 3: C1-Si2-N5-C6 -61°; N5-C6-C7-C8 180°; C7-C8-S9-H22 180° | 0.29
- 4: C1-Si2-N5-C6 98°; N5-C6-C7-C8 -35°; C7-C8-S9-H22 -4° | 3.74

**C[Si](C)(C)/N=C/C=C/S(C)(=O)=O**

- 1: C1-Si2-N5-C6 120°; N5-C6-C7-C8 179°; C7-C8-S9-C10 113° | 0.00
- 2: C1-Si2-N5-C6 125°; N5-C6-C7-C8 -179°; C7-C8-S9-C10 114° | 0.03
- 3: C1-Si2-N5-C6 1°; N5-C6-C7-C8 8°; C7-C8-S9-C10 118° | 1.10

**C[Si](C)(C)/N=C/C=C\S(C)(=O)=O**

- 1: C1-Si2-N5-C6 -123°; N5-C6-C7-C8 -180°; C7-C8-S9-C10 105° | 0.00
- 2: C1-Si2-N5-C6 123°; N5-C6-C7-C8 -57°; C7-C8-S9-C10 85° | 1.99
- 3: C1-Si2-N5-C6 61°; N5-C6-C7-C8 180°; C7-C8-S9-C10 180° | 2.46

**C[Si](C)(C)/N=C\C=C/S(C)(=O)=O**

- 1: C1-Si2-N5-C6 116°; N5-C6-C7-C8 -172°; C7-C8-S9-C10 74° | 0.00
- 2: C1-Si2-N5-C6 178°; N5-C6-C7-C8 -171°; C7-C8-S9-C10 75° | 0.47
- 3: C1-Si2-N5-C6 68°; N5-C6-C7-C8 170°; C7-C8-S9-C10 -73° | 0.50
- 4: C1-Si2-N5-C6 65°; N5-C6-C7-C8 -178°; C7-C8-S9-C10 89° | 0.50